# Conformers of O=C(O)c1cc(S)nc(C(=O)O)n1, computed (isolated molecules, atoms numbered as in the SMILES, hydrogens last, ±0.004 eV)

conformer: shape, energy above the lowest (eV)
1: O1-C2-O3-H14 180°; O1-C2-C4-C5 0°; C5-C6-S7-H16 180°; N8-C9-C10-O11 -180°; C9-C10-O12-H17 0°; hydrogen bond O3-H···N13 2.01 Å; hydrogen bond O12-H···N8 2.01 Å, 0.000
2: O1-C2-O3-H14 180°; O1-C2-C4-C5 0°; C5-C6-S7-H16 -179°; N8-C9-C10-O11 -179°; C9-C10-O12-H17 180°; hydrogen bond O3-H···N13 2.01 Å, 0.049
3: O1-C2-O3-H14 180°; O1-C2-C4-C5 0°; C5-C6-S7-H16 180°; N8-C9-C10-O11 1°; C9-C10-O12-H17 -180°; hydrogen bond O3-H···N13 2.00 Å, 0.056
4: O1-C2-O3-H14 0°; O1-C2-C4-C5 1°; C5-C6-S7-H16 180°; N8-C9-C10-O11 0°; C9-C10-O12-H17 0°; hydrogen bond O12-H···N13 1.98 Å, 0.079